Computed interaction energies of C/C=C/[C@@H]1CO1 and CN, C···N (isolated molecules, molecules kept rigid in the shapes that they have in contact, zero with the same shapes far apart, ±0.004 eV):

distance (Å): interaction energy (eV)
2.83: -0.063
3.03: -0.173
3.23: -0.197
3.43: -0.185
3.63: -0.160
3.93: -0.120
4.23: -0.088
4.73: -0.052
5.23: -0.032
6.23: -0.014
7.23: -0.007
9.23: -0.002